Bond lengths and angles (computed, isolated molecules, atoms numbered as in the SMILES, hydrogens last)

CC(=O)N[C@@H]1SC[C@H](C(F)(F)F)[C@@H]1S[C@@H]1CCC[C@@H]1C(=O)O:

bond     length (Å)
C1-C2    1.501
C2=O3    1.229
C2-N4    1.354
N4-C5    1.436
C5-S6    1.833
S6-C7    1.819
C7-C8    1.524
C8-C9    1.511
C9-F10   1.341
C9-F11   1.335
C9-F12   1.340
C8-C13   1.532
C13-S14  1.817
S14-C15  1.820
C15-C16  1.547
C16-C17  1.528
C17-C18  1.524
C18-C19  1.522
C19-C20  1.503
C20=O21  1.206
C20-O22  1.341
C13-C5   1.543
C19-C15  1.565

angle      value (degrees)
C1-C2-O3   122.5
C1-C2-N4   116.0
O3-C2-N4   121.5
C2-N4-C5   122.1
N4-C5-S6   108.5
N4-C5-C13  117.7
S6-C5-C13  106.0
C5-S6-C7   94.2
S6-C7-C8   104.3
C7-C8-C9   113.0
C7-C8-C13  106.9
C9-C8-C13  116.8
C8-C9-F10  111.1
C8-C9-F11  114.1

CC(=O)N[C@@H]1SC[C@@H](S)[C@@H]1S(C)(=O)=O:

bond     length (Å)
C1-C2    1.507
C2=O3    1.216
C2-N4    1.370
N4-C5    1.435
C5-S6    1.840
S6-C7    1.814
C7-C8    1.526
C8-S9    1.815
C8-C10   1.530
C10-S11  1.810
S11-C12  1.765
S11=O13  1.439
S11=O14  1.434
C10-C5   1.541

angle       value (degrees)
C1-C2-O3    122.4
C1-C2-N4    115.1
O3-C2-N4    122.6
C2-N4-C5    121.0
N4-C5-S6    112.0
N4-C5-C10   115.8
S6-C5-C10   106.6
C5-S6-C7    94.2
S6-C7-C8    105.4
C7-C8-S9    113.0
C7-C8-C10   105.8
S9-C8-C10   111.4
C8-C10-S11  109.1
C8-C10-C5   107.6

CC(=O)N[C@@H]1SC[C@H](S)[C@@H]1S(C)(=O)=O:

bond     length (Å)
C1-C2    1.503
C2=O3    1.223
C2-N4    1.361
N4-C5    1.434
C5-S6    1.830
S6-C7    1.823
C7-C8    1.526
C8-S9    1.824
C8-C10   1.531
C10-S11  1.798
S11-C12  1.760
S11=O13  1.436
S11=O14  1.436
C10-C5   1.538

angle       value (degrees)
C1-C2-O3    122.6
C1-C2-N4    115.1
O3-C2-N4    122.3
C2-N4-C5    120.9
N4-C5-S6    111.4
N4-C5-C10   116.3
S6-C5-C10   103.4
C5-S6-C7    95.1
S6-C7-C8    107.1
C7-C8-S9    107.6
C7-C8-C10   103.3
S9-C8-C10   116.1
C8-C10-S11  112.5
C8-C10-C5   109.2

CC(=O)N[C@@H]1SC[C@H](S)[C@H]1S(C)(=O)=O:

bond     length (Å)
C1-C2    1.505
C2=O3    1.222
C2-N4    1.357
N4-C5    1.446
C5-S6    1.823
S6-C7    1.814
C7-C8    1.524
C8-S9    1.819
C8-C10   1.533
C10-S11  1.806
S11-C12  1.761
S11=O13  1.437
S11=O14  1.436
C10-C5   1.544

angle       value (degrees)
C1-C2-O3    122.5
C1-C2-N4    116.1
O3-C2-N4    121.4
C2-N4-C5    120.6
N4-C5-S6    109.0
N4-C5-C10   113.2
S6-C5-C10   107.3
C5-S6-C7    94.0
S6-C7-C8    105.5
C7-C8-S9    112.5
C7-C8-C10   105.8
S9-C8-C10   112.4
C8-C10-S11  108.8
C8-C10-C5   109.2

CC(=O)N[C@@H]1SC[C@@]2(C#N)CCCC[C@H]12:

bond     length (Å)
C1-C2    1.507
C2=O3    1.219
C2-N4    1.362
N4-C5    1.441
C5-S6    1.831
S6-C7    1.822
C7-C8    1.529
C8-C9    1.474
C9#N10   1.157
C8-C11   1.533
C11-C12  1.528
C12-C13  1.528
C13-C14  1.529
C14-C15  1.520
C15-C5   1.533
C15-C8   1.539

angle      value (degrees)
C1-C2-O3   122.3
C1-C2-N4   115.3
O3-C2-N4   122.4
C2-N4-C5   121.2
N4-C5-S6   110.6
N4-C5-C15  115.0
S6-C5-C15  105.2
C5-S6-C7   94.8
S6-C7-C8   106.1
C7-C8-C9   108.8
C7-C8-C11  114.6
C7-C8-C15  104.4
C9-C8-C11  109.1
C9-C8-C15  110.0

CC(=O)N[C@@H]1SC[C@]2(C#N)CCCC[C@@H]12:

bond     length (Å)
C1-C2    1.508
C2=O3    1.217
C2-N4    1.365
N4-C5    1.440
C5-S6    1.836
S6-C7    1.822
C7-C8    1.531
C8-C9    1.474
C9#N10   1.157
C8-C11   1.533
C11-C12  1.528
C12-C13  1.528
C13-C14  1.529
C14-C15  1.519
C15-C5   1.524
C15-C8   1.534

angle      value (degrees)
C1-C2-O3   122.3
C1-C2-N4   115.3
O3-C2-N4   122.3
C2-N4-C5   122.0
N4-C5-S6   110.0
N4-C5-C15  113.7
S6-C5-C15  105.5
C5-S6-C7   94.3
S6-C7-C8   105.8
C7-C8-C9   109.0
C7-C8-C11  114.5
C7-C8-C15  104.6
C9-C8-C11  109.0
C9-C8-C15  109.9